Calculated acidities (isolated molecules, 298.15 K, machine-learned potential, ±0.5 kcal/mol)

CS(=O)(=O)CC(=O)NCC#N:

ion formed: atom, deprotonation enthalpy (kcal/mol)
- CS(=O)(=O)CC(=O)[N-]CC#N: N, 332.1
- CS(=O)(=O)[CH-]C(=O)NCC#N: C, 334.6
- [CH2-]S(=O)(=O)CC(=O)NCC#N: C, 350.9
- CS(=O)(=O)CC(=O)N[CH-]C#N: C, 352.1

CS(=O)(=O)CC(=O)NCC(=O)O:

- CS(=O)(=O)CC(=O)NCC(=O)[O-]: O, 325.7
- CS(=O)(=O)[CH-]C(=O)NCC(=O)O: C, 327.2
- CS(=O)(=O)CC(=O)[N-]CC(=O)O: N, 327.5
- CS(=O)(=O)CC(=O)N[CH-]C(=O)O: C, 346.6
- [CH2-]S(=O)(=O)CC(=O)NCC(=O)O: C, 348.1

CS(=O)(=O)CC(=O)NCC(F)(F)F:

- CS(=O)(=O)CC(=O)[N-]CC(F)(F)F: N, 335.6
- CS(=O)(=O)[CH-]C(=O)NCC(F)(F)F: C, 336.9
- [CH2-]S(=O)(=O)CC(=O)NCC(F)(F)F: C, 352.4